Enthalpies of homolysis (computed, gas phase, 298.15 K, from a machine-learned potential, ±0.5 kcal/mol)

CCc1ccncc1F:

bond: radicals formed | enthalpy of homolysis (kcal/mol)
- C-F: CCc1[c]cncc1 + fluorine atom, [F] | 125.8
- C-H: CCc1[c]cncc1F + hydrogen atom, [H] | 113.0
- C-H: CCc1c[c]ncc1F + hydrogen atom, [H] | 108.3
- C-H: CCc1ccn[c]c1F + hydrogen atom, [H] | 108.1
- C-C: ethyl radical, [CH2]C + Fc1[c]ccnc1 | 105.3
- C-H: [CH2]Cc1ccncc1F + hydrogen atom, [H] | 102.4
- C-H: C[CH]c1ccncc1F + hydrogen atom, [H] | 88.2
- C-C: methyl radical, [CH3] + [CH2]c1ccncc1F | 78.9

CCc1ccncc1N:

- C-H: CCc1[c]cncc1N + hydrogen atom, [H] | 112.3
- C-H: CCc1c[c]ncc1N + hydrogen atom, [H] | 108.2
- C-H: CCc1ccn[c]c1N + hydrogen atom, [H] | 106.3
- C-N: CCc1[c]cncc1 + amino radical, [NH2] | 104.0
- C-C: ethyl radical, [CH2]C + Nc1[c]ccnc1 | 102.7
- C-H: [CH2]Cc1ccncc1N + hydrogen atom, [H] | 100.7
- N-H: CCc1ccncc1[NH] + hydrogen atom, [H] | 90.2
- C-H: C[CH]c1ccncc1N + hydrogen atom, [H] | 87.4
- C-C: methyl radical, [CH3] + [CH2]c1ccncc1N | 77.5

CCc1ccncc1O:

- C-H: CCc1[c]cncc1O + hydrogen atom, [H] | 112.9
- C-O: CCc1[c]cncc1 + hydroxyl radical, [OH] | 111.5
- C-H: CCc1c[c]ncc1O + hydrogen atom, [H] | 108.3
- C-H: CCc1ccn[c]c1O + hydrogen atom, [H] | 106.0
- C-C: ethyl radical, [CH2]C + Oc1[c]ccnc1 | 103.7
- C-H: [CH2]Cc1ccncc1O + hydrogen atom, [H] | 102.2
- C-H: C[CH]c1ccncc1O + hydrogen atom, [H] | 87.8
- O-H: CCc1ccncc1[O] + hydrogen atom, [H] | 86.7
- C-C: methyl radical, [CH3] + [CH2]c1ccncc1O | 78.2

CCc1cnccc1C:

- C-H: CCc1cnc[c]c1C + hydrogen atom, [H] | 112.8
- C-H: CCc1cn[c]cc1C + hydrogen atom, [H] | 107.4
- C-H: CCc1[c]nccc1C + hydrogen atom, [H] | 106.7
- C-C: CCc1[c]ccnc1 + methyl radical, [CH3] | 102.8
- C-C: ethyl radical, [CH2]C + Cc1[c]cncc1 | 102.4
- C-H: [CH2]Cc1cnccc1C + hydrogen atom, [H] | 101.2
- C-H: [CH2]c1ccncc1CC + hydrogen atom, [H] | 90.6
- C-H: C[CH]c1cnccc1C + hydrogen atom, [H] | 87.5
- C-C: methyl radical, [CH3] + [CH2]c1cnccc1C | 77.1

COc1ccncc1C:

- C-H: COc1[c]cncc1C + hydrogen atom, [H] | 112.9
- C-H: COc1ccn[c]c1C + hydrogen atom, [H] | 107.6
- C-H: COc1c[c]ncc1C + hydrogen atom, [H] | 107.1
- C-C: COc1[c]cncc1 + methyl radical, [CH3] | 104.5
- C-O: methoxy radical, C[O] + Cc1[c]ccnc1 | 103.3
- C-H: [CH2]Oc1ccncc1C + hydrogen atom, [H] | 98.4
- C-H: [CH2]c1cnccc1OC + hydrogen atom, [H] | 90.1
- C-O: methyl radical, [CH3] + Cc1cnccc1[O] | 69.7

COc1ccncc1F:

- C-F: COc1[c]cncc1 + fluorine atom, [F] | 122.3
- C-H: COc1[c]cncc1F + hydrogen atom, [H] | 113.0
- C-H: COc1ccn[c]c1F + hydrogen atom, [H] | 108.5
- C-H: COc1c[c]ncc1F + hydrogen atom, [H] | 107.9
- C-O: methoxy radical, C[O] + Fc1[c]ccnc1 | 102.4
- C-H: [CH2]Oc1ccncc1F + hydrogen atom, [H] | 98.8
- C-O: methyl radical, [CH3] + [O]c1ccncc1F | 70.0

COc1ccncc1N:

- C-H: COc1[c]cncc1N + hydrogen atom, [H] | 112.8
- C-H: COc1c[c]ncc1N + hydrogen atom, [H] | 107.8
- C-H: COc1ccn[c]c1N + hydrogen atom, [H] | 107.1
- C-N: COc1[c]cncc1 + amino radical, [NH2] | 104.1
- C-O: methoxy radical, C[O] + Nc1[c]ccnc1 | 103.4
- C-H: [CH2]Oc1ccncc1N + hydrogen atom, [H] | 98.3
- N-H: COc1ccncc1[NH] + hydrogen atom, [H] | 89.8
- C-O: methyl radical, [CH3] + Nc1cnccc1[O] | 59.2

COc1cnccc1C:

- C-H: COc1cnc[c]c1C + hydrogen atom, [H] | 112.8
- C-H: COc1cn[c]cc1C + hydrogen atom, [H] | 107.9
- C-H: COc1[c]nccc1C + hydrogen atom, [H] | 105.5
- C-C: COc1[c]ccnc1 + methyl radical, [CH3] | 104.0
- C-O: methoxy radical, C[O] + Cc1[c]cncc1 | 101.9
- C-H: [CH2]Oc1cnccc1C + hydrogen atom, [H] | 98.0
- C-H: [CH2]c1ccncc1OC + hydrogen atom, [H] | 90.4
- C-O: methyl radical, [CH3] + Cc1ccncc1[O] | 64.0